Electron affinities of radicals, computed (isolated molecules, 298.15 K, machine-learned potential, ±2 kJ/mol):

| radical | anion | electron affinity (kJ/mol) |
| --- | --- | --- |
| [C]#Cc1cc(C(C)(C)C)no1 | [C-]#Cc1cc(C(C)(C)C)no1 | 350.4 |
| CC(C)C([N]C(=O)c1ccccc1)C(C)C | CC(C)C([N-]C(=O)c1ccccc1)C(C)C | 287.2 |
| [CH2]C(=O)OC(F)(F)F | [CH2-]C(=O)OC(F)(F)F | 248.9 |